A relaxed molecule, calculated positions (Å). Atoms in the order of the SMILES, hydrogens last

{"atoms": ["C", "C", "O", "O", "C", "C", "C", "C", "C", "C", "C", "C", "C", "C", "H", "H", "H", "H", "H", "H", "H", "H", "H", "H", "H", "H", "H", "H"],
 "positions": [[-3.724, -0.258, 0.848], [-2.634, -0.098, -0.168], [-2.335, 0.923, -0.724], [-2.002, -1.278, -0.379], [-0.987, -1.274, -1.352], [-1.494, -1.319, -2.751], [0.284, -1.295, -0.964], [0.765, -1.212, 0.451], [1.566, 0.044, 0.71], [1.051, 1.295, 0.363], [1.779, 2.451, 0.616], [3.034, 2.374, 1.213], [3.555, 1.134, 1.559], [2.823, -0.024, 1.306], [-3.295, -0.602, 1.788], [-4.225, 0.692, 0.991], [-4.431, -1.014, 0.514], [-2.075, -0.424, -2.97], [-0.662, -1.378, -3.449], [-2.137, -2.188, -2.895], [1.034, -1.338, -1.744], [1.389, -2.079, 0.676], [-0.09, -1.252, 1.128], [0.079, 1.36, -0.112], [1.368, 3.413, 0.343], [3.601, 3.274, 1.406], [4.53, 1.063, 2.02], [3.234, -0.988, 1.575]]}

Bonds of each atom but hydrogen, with their lengths:
C1: C2 1.499, H15 1.089, H16 1.083, H17 1.088
C2: C1 1.499, O3 1.200, O4 1.355
O3: C2 1.200
O4: C2 1.355, C5 1.406
C5: O4 1.406, C6 1.489, C7 1.329
C6: C5 1.489, H18 1.089, H19 1.088, H20 1.091
C7: C5 1.329, C8 1.497, H21 1.083
C8: C7 1.497, C9 1.512, H22 1.092, H23 1.091
C9: C8 1.512, C10 1.397, C14 1.393
C10: C9 1.397, C11 1.389, H24 1.084
C11: C10 1.389, C12 1.392, H25 1.081
C12: C11 1.392, C13 1.389, H26 1.081
C13: C12 1.389, C14 1.393, H27 1.081
C14: C9 1.393, C13 1.393, H28 1.082

Double bonds: C2=O3, C5=C7
Aromatic bonds: C9:C10, C9:C14, C10:C11, C11:C12, C12:C13, C13:C14

C5=C7 Z: O4 and C8 on the same side

SMILES: CC(=O)O/C(C)=C\Cc1ccccc1